Calculated heats of reaction (isolated molecules, 298.15 K, ±3 kJ/mol)

reaction	type	ΔH (kJ/mol)	Gibbs energy of reaction (kJ/mol)
C[Si](C)(C)c1nncs1 + ClCl → C[Si](C)(C)c1nnc(Cl)s1 + Cl	chlorination of the aromatic ring	-106	-104
C[Si](C)(C)c1nncs1 + ClCl → C[Si](C)(CCl)c1nncs1 + Cl	chlorination of a saturated carbon	-106	-104